Effects of one substituent (calculated, isolated molecules, 298.15 K, ±0.6 kcal/mol)

Bond dissociation enthalpy

substituent: molecule, product, bond dissociation enthalpy (kcal/mol)
amino: NCOP(=O)(O)O, NCOP([O])(=O)O + [H], 113.0
dihydroxyboryl: O=P(O)(O)OCB(O)O, [O]P(=O)(O)OCB(O)O + [H], 113.8
isopropyl: CC(C)COP(=O)(O)O, CC(C)COP([O])(=O)O + [H], 114.1
methyl: CCOP(=O)(O)O, CCOP([O])(=O)O + [H], 114.1
H: methyl phosphate (COP(=O)(O)O), COP([O])(=O)O + [H], 114.3
vinyl: C=CCOP(=O)(O)O, C=CCOP([O])(=O)O + [H], 114.3
silyl: O=P(O)(O)OC[SiH3], [O]P(=O)(O)OC[SiH3] + [H], 114.4
isopropenyl: C=C(C)COP(=O)(O)O, C=C(C)COP([O])(=O)O + [H], 114.4
dimethylamino: CN(C)COP(=O)(O)O, CN(C)COP([O])(=O)O + [H], 114.5
allyl: C=CCCOP(=O)(O)O, C=CCCOP([O])(=O)O + [H], 114.9
4-methoxyphenyl: COc1ccc(COP(=O)(O)O)cc1, COc1ccc(COP([O])(=O)O)cc1 + [H], 115.0
4-cyanophenyl: N#Cc1ccc(COP(=O)(O)O)cc1, N#Cc1ccc(COP([O])(=O)O)cc1 + [H], 115.0
4-fluorophenyl: O=P(O)(O)OCc1ccc(F)cc1, [O]P(=O)(O)OCc1ccc(F)cc1 + [H], 115.0
propargyl: C#CCCOP(=O)(O)O, C#CCCOP([O])(=O)O + [H], 115.1
chloromethyl: O=P(O)(O)OCCCl, [O]P(=O)(O)OCCCl + [H], 115.1
carboxymethyl: O=C(O)CCOP(=O)(O)O, [O]P(=O)(O)OCCC(=O)O + [H], 115.2
propynyl: CC#CCOP(=O)(O)O, CC#CCOP([O])(=O)O + [H], 115.2
4-chlorophenyl: O=P(O)(O)OCc1ccc(Cl)cc1, [O]P(=O)(O)OCc1ccc(Cl)cc1 + [H], 115.2
4-aminophenyl: Nc1ccc(COP(=O)(O)O)cc1, Nc1ccc(COP([O])(=O)O)cc1 + [H], 115.3
phenyl: O=P(O)(O)OCc1ccccc1, [O]P(=O)(O)OCc1ccccc1 + [H], 115.4
difluoromethyl: O=P(O)(O)OCC(F)F, [O]P(=O)(O)OCC(F)F + [H], 115.5
trifluoromethyl: O=P(O)(O)OCC(F)(F)F, [O]P(=O)(O)OCC(F)(F)F + [H], 115.5
acetamido: CC(=O)NCOP(=O)(O)O, CC(=O)NCOP([O])(=O)O + [H], 115.5
methoxy: COCOP(=O)(O)O, COCOP([O])(=O)O + [H], 115.5
2-furyl: O=P(O)(O)OCc1ccco1, [O]P(=O)(O)OCc1ccco1 + [H], 115.6
4-(trifluoromethyl)phenyl: O=P(O)(O)OCc1ccc(C(F)(F)F)cc1, [O]P(=O)(O)OCc1ccc(C(F)(F)F)cc1 + [H], 115.7
mercapto: O=P(O)(O)OCS, [O]P(=O)(O)OCS + [H], 115.7
2-thienyl: O=P(O)(O)OCc1cccs1, [O]P(=O)(O)OCc1cccs1 + [H], 115.9
fluoro: O=P(O)(O)OCF, [O]P(=O)(O)OCF + [H], 116.0
benzyl: O=P(O)(O)OCCc1ccccc1, [O]P(=O)(O)OCCc1ccccc1 + [H], 116.1
phenoxy: O=P(O)(O)OCOc1ccccc1, [O]P(=O)(O)OCOc1ccccc1 + [H], 116.4
carbamoyl: NC(=O)COP(=O)(O)O, NC(=O)COP([O])(=O)O + [H], 116.7
methylsulfinyl: CS(=O)COP(=O)(O)O, CS(=O)COP([O])(=O)O + [H], 116.8
acetyl: CC(=O)COP(=O)(O)O, CC(=O)COP([O])(=O)O + [H], 117.1
methoxycarbonyl: COC(=O)COP(=O)(O)O, COC(=O)COP([O])(=O)O + [H], 117.2
cyanomethyl: N#CCCOP(=O)(O)O, N#CCCOP([O])(=O)O + [H], 117.4
2-oxopropyl: CC(=O)CCOP(=O)(O)O, CC(=O)CCOP([O])(=O)O + [H], 117.5
carboxy: O=C(O)COP(=O)(O)O, [O]P(=O)(O)OCC(=O)O + [H], 117.5
methylsulfonyl: CS(=O)(=O)COP(=O)(O)O, CS(=O)(=O)COP([O])(=O)O + [H], 117.8
hydroxymethyl: O=P(O)(O)OCCO, [O]P(=O)(O)OCCO + [H], 118.0

fluoro: O=C(NC(F)CO)c1ccccc1, O=C(NC(F)CO)c1[c]cccc1 + [H], 109.2
isopropyl: CC(C)C(CO)NC(=O)c1ccccc1, CC(C)C(CO)NC(=O)c1[c]cccc1 + [H], 110.4
methyl: CC(CO)NC(=O)c1ccccc1, CC(CO)NC(=O)c1[c]cccc1 + [H], 110.5
hydroxymethyl: O=C(NC(CO)CO)c1ccccc1, O=C(NC(CO)CO)c1[c]cccc1 + [H], 110.5
ethyl: CCC(CO)NC(=O)c1ccccc1, CCC(CO)NC(=O)c1[c]cccc1 + [H], 110.5
dimethylamino: CN(C)C(CO)NC(=O)c1ccccc1, CN(C)C(CO)NC(=O)c1[c]cccc1 + [H], 110.5
mercapto: O=C(NC(S)CO)c1ccccc1, O=C(NC(S)CO)c1[c]cccc1 + [H], 110.6
cyclopropyl: O=C(NC(CO)C1CC1)c1ccccc1, O=C(NC(CO)C1CC1)c1[c]cccc1 + [H], 110.6
H: O=C(NCCO)c1ccccc1, O=C(NCCO)c1[c]cccc1 + [H], 110.6
phenyl: O=C(NC(CO)c1ccccc1)c1ccccc1, O=C(NC(CO)c1ccccc1)c1[c]cccc1 + [H], 110.7
tert-butyl: CC(C)(C)C(CO)NC(=O)c1ccccc1, CC(C)(C)C(CO)NC(=O)c1[c]cccc1 + [H], 110.7
amino: NC(CO)NC(=O)c1ccccc1, NC(CO)NC(=O)c1[c]cccc1 + [H], 110.7
vinyl: C=CC(CO)NC(=O)c1ccccc1, C=CC(CO)NC(=O)c1[c]cccc1 + [H], 110.9
ethynyl: C#CC(CO)NC(=O)c1ccccc1, C#CC(CO)NC(=O)c1[c]cccc1 + [H], 110.9
aminomethyl: NCC(CO)NC(=O)c1ccccc1, NCC(CO)NC(=O)c1[c]cccc1 + [H], 110.9
cyano: N#CC(CO)NC(=O)c1ccccc1, N#CC(CO)NC(=O)c1[c]cccc1 + [H], 110.9
methylthio: CSC(CO)NC(=O)c1ccccc1, CSC(CO)NC(=O)c1[c]cccc1 + [H], 111.0
methoxy: COC(CO)NC(=O)c1ccccc1, COC(CO)NC(=O)c1[c]cccc1 + [H], 111.0
formyl: O=CC(CO)NC(=O)c1ccccc1, O=CC(CO)NC(=O)c1[c]cccc1 + [H], 111.1
methoxycarbonyl: COC(=O)C(CO)NC(=O)c1ccccc1, COC(=O)C(CO)NC(=O)c1[c]cccc1 + [H], 111.1
trifluoromethyl: O=C(NC(CO)C(F)(F)F)c1ccccc1, O=C(NC(CO)C(F)(F)F)c1[c]cccc1 + [H], 111.1
bromo: O=C(NC(Br)CO)c1ccccc1, O=C(NC(Br)CO)c1[c]cccc1 + [H], 111.1
acetoxy: CC(=O)OC(CO)NC(=O)c1ccccc1, CC(=O)OC(CO)NC(=O)c1[c]cccc1 + [H], 111.3
acetyl: CC(=O)C(CO)NC(=O)c1ccccc1, CC(=O)C(CO)NC(=O)c1[c]cccc1 + [H], 111.3
carbamoyl: NC(=O)C(CO)NC(=O)c1ccccc1, NC(=O)C(CO)NC(=O)c1[c]cccc1 + [H], 111.3
nitro: O=C(NC(CO)[N+](=O)[O-])c1ccccc1, O=C(NC(CO)[N+](=O)[O-])c1[c]cccc1 + [H], 111.4
hydroxy: O=C(NC(O)CO)c1ccccc1, O=C(NC(O)CO)c1[c]cccc1 + [H], 112.3
methylsulfonyl: CS(=O)(=O)C(CO)NC(=O)c1ccccc1, CS(=O)(=O)C(CO)NC(=O)c1[c]cccc1 + [H], 113.5
carboxy: O=C(NC(CO)C(=O)O)c1ccccc1, O=C(NC(CO)C(=O)O)c1[c]cccc1 + [H], 114.1
acetamido: CC(=O)NC(CO)NC(=O)c1ccccc1, CC(=O)NC(CO)NC(=O)c1[c]cccc1 + [H], 114.8
chloro: O=C(NC(Cl)CO)c1ccccc1, O=C(NC(Cl)CO)c1[c]cccc1 + [H], 115.0

Proton affinity

substituent: molecule, product, proton affinity (kcal/mol)
cyano: COC(=O)N1CC(C#N)CC1=O, COC(=O)N1CC(C#N)CC1=[OH+], 208.5
nitro: COC(=O)N1CC([N+](=O)[O-])CC1=O, COC(=O)N1CC([N+](=O)[O-])CC1=[OH+], 209.6
chloro: COC(=O)N1CC(Cl)CC1=O, COC(=O)N1CC(Cl)CC1=[OH+], 211.1
trifluoromethyl: COC(=O)N1CC(C(F)(F)F)CC1=O, COC(=O)N1CC(C(F)(F)F)CC1=[OH+], 212.2
fluoro: COC(=O)N1CC(F)CC1=O, COC(=O)N1CC(F)CC1=[OH+], 213.1
bromo: COC(=O)N1CC(Br)CC1=O, COC(=O)N1CC(Br)CC1=[OH+], 213.5
mercapto: COC(=O)N1CC(S)CC1=O, COC(=O)N1CC(S)CC1=[OH+], 214.3
methylsulfonyl: COC(=O)N1CC(S(C)(=O)=O)CC1=O, COC(=O)N1CC(S(C)(=O)=O)CC1=[OH+], 215.1
formyl: COC(=O)N1CC(C=O)CC1=O, COC(=O)N1CC(C=O)CC1=[OH+], 215.3
ethynyl: C#CC1CC(=O)N(C(=O)OC)C1, C#CC1CC(=[OH+])N(C(=O)OC)C1, 215.9
carboxy: COC(=O)N1CC(C(=O)O)CC1=O, COC(=O)N1CC(C(=O)O)CC1=[OH+], 216.1
hydroxy: COC(=O)N1CC(O)CC1=O, COC(=O)N1CC(O)CC1=[OH+], 217.3
H: COC(=O)N1CCCC1=O, COC(=O)N1CCCC1=[OH+], 217.5
methylthio: COC(=O)N1CC(SC)CC1=O, COC(=O)N1CC(SC)CC1=[OH+], 217.9
methoxycarbonyl: COC(=O)C1CC(=O)N(C(=O)OC)C1, COC(=O)C1CC(=[OH+])N(C(=O)OC)C1, 218.2
acetyl: COC(=O)N1CC(C(C)=O)CC1=O, COC(=O)N1CC(C(C)=O)CC1=[OH+], 218.3
methyl: COC(=O)N1CC(C)CC1=O, COC(=O)N1CC(C)CC1=[OH+], 218.5
methoxy: COC(=O)N1CC(OC)CC1=O, COC(=O)N1CC(OC)CC1=[OH+], 218.5
vinyl: C=CC1CC(=O)N(C(=O)OC)C1, C=CC1CC(=[OH+])N(C(=O)OC)C1, 218.6
dimethylamino: COC(=O)N1CC(N(C)C)CC1=O, COC(=O)N1CC(N(C)C)CC1=[OH+], 218.6
acetoxy: COC(=O)N1CC(OC(C)=O)CC1=O, COC(=O)N1CC(OC(C)=O)CC1=[OH+], 218.6
phenyl: COC(=O)N1CC(c2ccccc2)CC1=O, COC(=O)N1CC(c2ccccc2)CC1=[OH+], 219.2
ethyl: CCC1CC(=O)N(C(=O)OC)C1, CCC1CC(=[OH+])N(C(=O)OC)C1, 219.2
cyclopropyl: COC(=O)N1CC(C2CC2)CC1=O, COC(=O)N1CC(C2CC2)CC1=[OH+], 219.6
isopropyl: COC(=O)N1CC(C(C)C)CC1=O, COC(=O)N1CC(C(C)C)CC1=[OH+], 219.6
amino: COC(=O)N1CC(N)CC1=O, COC(=O)N1CC(N)CC1=[OH+], 219.8
carbamoyl: COC(=O)N1CC(C(N)=O)CC1=O, COC(=O)N1CC(C(N)=O)CC1=[OH+], 219.9
tert-butyl: COC(=O)N1CC(C(C)(C)C)CC1=O, COC(=O)N1CC(C(C)(C)C)CC1=[OH+], 220.4
aminomethyl: COC(=O)N1CC(CN)CC1=O, COC(=O)N1CC(CN)CC1=[OH+], 220.4
hydroxymethyl: COC(=O)N1CC(CO)CC1=O, COC(=O)N1CC(CO)CC1=[OH+], 222.9
benzyl: COC(=O)N1CC(Cc2ccccc2)CC1=O, COC(=O)N1CC(Cc2ccccc2)CC1=[OH+], 223.2
acetamido: COC(=O)N1CC(NC(C)=O)CC1=O, COC(=O)N1CC(NC(C)=O)CC1=[OH+], 223.9